Calculated reaction enthalpies from bond strengths (isolated molecules, 298.15 K, bond dissociation enthalpies in kJ/mol, ±2 kJ/mol)

COC(=O)CC(=O)CF + [H][H] → CO + O=CCC(=O)CF; broken O-C in COC(=O)CC(=O)CF 421, H-H in [H][H] 435; formed O-H in CO 438, C-H in O=CCC(=O)CF 375; ΔH 856 - 813 = 43 kJ/mol

COC(=O)CC(=O)CN + BrBr → NCBr + COC(=O)CC(=O)Br; broken C-C in COC(=O)CC(=O)CN 327, Br-Br in BrBr 192; formed C-Br in NCBr 285, C-Br in COC(=O)CC(=O)Br 286; ΔH 519 - 571 = -52 kJ/mol

COCC(=O)CC#N + Cl → N#CCC(=O)COCCl + [H][H]; broken C-H in COCC(=O)CC#N 409, Cl-H in Cl 431; formed C-Cl in N#CCC(=O)COCCl 347, H-H in [H][H] 435; ΔH 840 - 782 = 58 kJ/mol

COOCC(=O)CC=O + N → COOCC(N)=O + CC=O; broken C-C in COOCC(=O)CC=O 322, N-H in N 449; formed C-N in COOCC(N)=O 422, C-H in CC=O 399; ΔH 771 - 821 = -50 kJ/mol

CSCC(=O)CC(=O)O + [H][H] → CC(=O)CC(=O)O + CS; broken C-S in CSCC(=O)CC(=O)O 285, H-H in [H][H] 435; formed C-H in CC(=O)CC(=O)O 404, S-H in CS 360; ΔH 720 - 764 = -44 kJ/mol

CSCC(=O)CC(N)=O + C → CCC(N)=O + CSCC=O; broken C-C in CSCC(=O)CC(N)=O 343, C-H in C 438; formed C-C in CCC(N)=O 362, C-H in CSCC=O 377; ΔH 781 - 739 = 42 kJ/mol

CSCC(=O)CF + ClCl → CSCCl + O=C(Cl)CF; broken C-C in CSCC(=O)CF 325, Cl-Cl in ClCl 242; formed C-Cl in CSCCl 318, C-Cl in O=C(Cl)CF 350; ΔH 567 - 668 = -101 kJ/mol